**Bonds broken and formed (calculated, isolated molecules, 298.15 K, bond dissociation enthalpies in kJ/mol, from a machine-learned potential, ±2 kJ/mol)**

N=C(N)CC(F)F + chloromethane (CCl) -> methane (C) + N=C(N)CC(F)(F)Cl
Broken: H-C in N=C(N)CC(F)F 425.9, C-Cl in chloromethane (CCl) 349.7
Formed: H-C in methane (C) 438.0, C-Cl in N=C(N)CC(F)(F)Cl 358.4
ΔH = 775.6 - 796.4 = -20.8 kJ/mol